## Geometry, computed (isolated molecules, Å, at the energy minimum)

14
C6H5BrO2
C 0.6947 -0.3068 -3.3862
Br -0.2091 1.3408 4.2001
H 1.2207 0.1538 -4.1851
O 0.6398 0.9146 -0.1778
C -0.0387 0.1186 0.4163
O -0.3038 0.2183 1.7447
C 0.2970 1.3487 2.3487
C -0.6993 -1.0780 -0.1333
H 1.3779 1.2898 2.2954
H -1.2802 -1.6672 0.5595
C -0.6095 -1.4544 -1.4192
C 0.1126 -0.7934 -2.4474
H -1.1345 -2.3522 -1.7195
H -0.0676 2.2674 1.9040

Structure: C#C/C=C\C(=O)OCBr

20
C8H8O4
H -2.6243 -3.4744 -2.7956
C 1.1391 1.4332 -0.1393
H -1.6265 4.1217 1.8648
H -0.7779 3.0377 3.0031
H 2.2267 -2.2511 -0.1397
C -0.6294 -3.2678 -1.7363
C 0.6992 -0.7864 -0.6598
H 1.1361 -4.1884 -0.9950
O -0.0676 0.7767 1.8464
H -2.1027 2.4059 2.0096
H 2.0087 2.0636 0.0251
C 1.2578 -2.1486 -0.6037
C -1.2774 3.1115 2.0409
O 1.6151 0.1035 -0.2026
C 0.1738 1.6057 1.0145
O -0.3903 -0.4665 -1.0550
C -1.6866 -3.4008 -2.3036
H 0.6446 1.7236 -1.0636
C 0.6348 -3.2336 -1.0903
O -0.3533 2.8347 0.9802

Structure: C#C/C=C\C(=O)OCC(=O)OC

19
C8H8O3
H -2.2893 0.0956 0.6762
H 3.9449 -2.3620 -0.5257
H 2.3109 -0.5665 0.1197
C 2.9230 -2.4293 -0.8737
C 1.9721 -1.3832 -0.5049
H -0.9919 2.8695 0.8423
C -2.9059 2.5081 1.7608
H -4.7259 3.1703 2.9432
C -1.5701 0.8881 0.5349
H 0.5065 -1.9950 -1.9179
C -0.3406 0.5852 -0.2250
O -0.3445 -0.6924 -0.6420
C 0.8100 -1.0908 -1.3981
O 0.5527 1.3653 -0.4513
C -3.8720 2.8645 2.3913
H 2.7662 -2.9898 -1.7872
C -1.7557 2.1225 1.0215
O 1.9474 -2.6553 0.1436
H 1.0623 -0.3047 -2.1079

Structure: C#C/C=C/C(=O)OC[C@@H]1CO1

20
C8H10O2
H 1.8316 -1.0200 -1.0791
C -1.9331 4.4410 2.3014
H -0.8457 -3.1541 -2.6649
H 1.1702 -3.4319 -1.2100
C 0.6630 0.5822 0.5984
H -1.4455 1.1974 0.7822
C 0.4269 -2.6656 -0.9826
O 1.8404 0.7933 0.7576
C 1.1577 -1.4971 -0.3672
H -1.0893 -1.5300 -2.0262
C -0.3396 -2.2886 -2.2416
O 0.1693 -0.5338 0.0430
C -0.4293 1.5023 0.9812
H -0.2489 -3.0902 -0.2390
C -1.1180 3.6203 1.9553
H 1.7392 -1.7897 0.5055
H 0.9066 2.9203 1.7278
C -0.1343 2.6752 1.5571
H -2.6558 5.1585 2.6011
H 0.3347 -1.8896 -2.9998

Structure: C#C/C=C/C(=O)OCCC

22
C9H10O3
C 0.6316 3.3965 -0.8067
H 0.1350 -3.9875 -1.3837
H -0.3696 -1.0727 2.3104
H -0.8731 2.8959 0.6056
H -0.2982 6.9153 -1.4130
C -0.4517 -4.1974 -0.4893
H -1.4690 -1.6253 0.1125
H -0.2418 -5.2021 -0.1371
C -0.1155 -3.1965 0.5836
C 0.4574 1.1867 0.1995
H 0.0867 -1.4939 -0.6859
O 0.3527 -3.5276 1.6514
C 0.0915 -0.8256 1.3606
C -0.0365 5.9017 -1.2356
H 1.1722 -0.8780 1.4614
O -0.2980 0.5345 1.0970
C -0.3927 -1.7455 0.2613
C 0.2564 4.7490 -1.0273
O 1.3926 0.6944 -0.3845
H -1.5025 -4.1108 -0.7660
C -0.0147 2.5773 0.0338
H 1.4872 3.0115 -1.3480

Structure: C#C/C=C/C(=O)OCCC(C)=O

22
C9H10O3
H -0.1287 -2.1627 -0.0285
H 0.4773 2.9662 1.2711
H -0.9213 -0.0871 3.0954
C 0.7149 -1.5355 -0.3144
C -1.1183 0.7739 -2.5044
C -0.6003 -0.6318 2.2133
C 1.5575 -1.1191 0.8697
H -1.5518 2.8042 -2.4616
C -1.0700 1.9904 -1.9335
C -0.4669 2.3419 -0.6957
H 1.3013 -2.0799 -1.0519
O -0.8139 -1.5672 -2.4633
H 1.8954 -2.0229 1.3845
C 0.0206 2.7116 0.3455
O 1.3755 0.6743 2.4152
H 2.4377 -0.5668 0.5477
C 0.8219 -0.2633 1.8847
C -0.5700 -0.4901 -1.9743
H -1.2380 -0.3600 1.3709
O 0.2152 -0.3247 -0.9007
H -0.7015 -1.7051 2.3742
H -1.6366 0.6537 -3.4439

Structure: C#C/C=C\C(=O)OCCC(C)=O